## Proton affinities of C#CCN=C (computed, gas phase, 298.15 K, ±0.4 kcal/mol)

ion formed	atom	proton affinity (kcal/mol)
C#CC[NH+]=C	N	213.2